Geometry, computed (gas phase, Å, at the energy minimum):

34
C11H14ClN5O3
C 1.26 -1.95 -1.54
C -1.90 2.51 1.65
C 1.57 -0.91 -0.42
Cl 2.87 -1.22 0.75
C 1.57 -3.35 -1.05
H -2.45 4.57 1.27
H 0.05 -1.79 0.83
N -1.92 1.48 2.48
H -3.55 4.77 3.52
N -0.54 0.15 0.56
H -1.27 3.17 -0.19
O -0.12 1.45 -1.28
O 2.68 -3.88 -1.60
H 1.35 -0.69 -3.24
H -3.51 2.74 5.01
C -0.24 -1.63 -1.31
C 1.85 -1.61 -2.91
N -2.50 1.58 3.68
N -1.29 2.37 0.42
C -0.61 1.29 -0.17
C 0.12 -1.02 0.07
H -0.98 0.17 1.47
H 3.78 -2.18 -2.61
H -0.92 -2.48 -1.28
H 2.79 -4.75 -1.19
C -2.48 3.75 1.97
H 1.76 0.06 -0.88
H -0.57 -0.87 -2.01
O 0.91 -3.95 -0.24
C -3.08 3.86 3.19
H 1.59 -2.39 -3.62
C -3.06 2.73 4.03
H 3.54 -0.58 -2.40
N 3.28 -1.38 -2.97
SMILES: NC[C@]1(C(=O)O)C[C@H](NC(=O)Nc2cccnn2)[C@H]1Cl

34
C11H14ClN5O3
C 0.54 -0.42 3.45
C -0.23 0.16 -2.62
H -1.98 -0.54 -0.72
C -0.60 0.99 -1.35
H 0.13 0.24 5.48
C -0.91 -0.36 -0.64
C 2.06 -0.67 5.25
H -0.51 -2.02 -2.11
H -0.01 1.81 -4.29
H 0.44 -0.85 0.95
O 0.94 1.58 -4.20
N 2.58 -1.42 3.03
H -1.42 1.70 -1.43
H -2.31 1.30 -4.97
N -0.50 -0.55 0.71
N -0.69 0.01 2.98
O 2.10 0.00 -3.16
C -1.21 0.06 1.68
N -1.75 1.39 -4.13
C -1.43 0.08 -3.57
H -2.28 1.95 -3.48
C 0.84 -0.23 4.82
H 3.89 -1.63 4.57
C 2.91 -1.27 4.30
H -1.17 -0.59 -4.40
H 0.94 -1.23 -1.44
H -2.27 -0.37 -3.04
H -1.28 0.49 3.63
C 1.05 0.56 -3.34
Cl 0.76 1.86 -0.63
O -2.28 0.62 1.51
N 1.39 -0.99 2.61
H 2.37 -0.56 6.28
C -0.11 -1.09 -1.73
SMILES: NC[C@]1(C(=O)O)C[C@@H](NC(=O)Nc2cccnn2)[C@H]1Cl

31
C10H17NO3
C -1.89 1.35 -0.94
H 1.32 -2.44 -0.56
H -2.73 1.05 -0.32
H 1.70 0.94 3.44
H 0.35 -1.08 3.23
H -2.62 1.19 -3.00
C -0.70 -0.30 0.59
H 1.90 0.79 0.93
N 1.00 0.53 2.85
H 2.31 -0.95 -0.53
O 0.18 -2.03 3.02
C -0.54 0.91 -0.33
O 0.55 -0.89 -1.58
C 1.29 -1.35 -0.47
H 2.50 -0.54 1.90
C 0.37 -2.23 1.71
H 0.32 1.25 2.64
H -1.20 -0.01 1.51
H -0.17 0.27 -3.63
O 0.27 -3.32 1.23
C -0.46 0.89 -2.78
H -2.15 -0.34 -2.27
H 1.33 1.00 -1.52
C 0.65 -0.97 0.88
C -1.91 0.72 -2.33
H -0.08 1.73 0.22
C 1.60 -0.00 1.62
H -0.27 1.94 -3.03
H -1.92 2.44 -1.03
H -1.34 -1.04 0.10
C 0.35 0.51 -1.55
SMILES: NC[C@]1(C(=O)O)CO[C@H]2CCC[C@H]2C1

31
C10H17NO3
C -1.96 -0.19 0.00
H -0.63 2.02 -0.36
H -2.20 -1.26 0.04
H 2.06 -1.52 3.28
C -1.57 -0.58 -2.42
H 1.05 0.84 0.54
C 0.36 -0.64 -0.86
H 1.09 -0.43 -1.65
H 2.98 -0.67 0.76
C 2.01 -0.97 1.16
H -2.89 0.36 -0.15
H 1.90 -2.05 0.99
H -0.45 0.61 -3.39
C -0.99 0.06 -1.16
O -1.43 0.24 1.25
H 0.36 0.94 2.98
H -1.78 1.98 -1.69
O -2.40 -1.45 -2.40
H 0.11 2.87 -2.62
C 0.40 -0.15 2.86
H -0.50 -1.57 1.51
C 0.84 -0.24 0.52
H -0.10 -0.60 3.71
N 0.19 1.90 -2.34
H 0.19 -1.72 -0.88
H 2.56 0.13 2.97
O -1.07 -0.13 -3.58
H 1.12 1.79 -1.95
C -0.26 -0.49 1.54
C 1.85 -0.64 2.67
C -0.83 1.58 -1.33
SMILES: NC[C@]1(C(=O)O)CO[C@@H]2CCC[C@H]2C1